**Geometry, computed (isolated molecules, Å, at the energy minimum)**

CC(C)[C@]1(Br)C[C@H](CO[C@@H]2CCC[C@@H]2O)CO[C@H]1C=O, C15H25BrO4

45
CC(C)[C@]1(Br)C[C@H](CO[C@@H]2CCC[C@@H]2O)CO[C@H]1C=O
C -1.600 2.814 4.042
H 1.117 -3.086 -3.250
C -0.747 -2.909 -2.235
H 1.553 0.089 -4.922
C -2.059 0.731 2.838
H -1.128 2.852 0.956
C 1.261 -1.340 -2.042
C -0.693 2.735 2.830
H -3.139 1.379 4.644
H 0.083 0.770 3.255
C 0.845 -0.610 -4.450
H 2.460 -3.650 -1.164
H -1.174 -2.507 -1.316
C 1.109 -0.859 -0.603
O -1.323 3.382 1.737
H -1.015 -3.964 -2.283
O -0.264 0.917 1.233
C 0.578 -0.332 -2.983
Br 3.197 -1.289 -2.496
C 0.692 1.441 -1.458
H -1.964 3.826 4.205
C 1.124 1.084 0.988
H 1.733 -1.465 0.053
C 1.436 0.619 -0.420
H -0.502 -0.410 -2.808
H 2.506 0.767 -0.584
H -0.390 1.372 -1.291
H 1.696 0.495 1.714
O 0.318 -1.507 -5.059
H -2.578 0.636 1.887
H 1.157 -4.777 -1.539
C 1.379 -3.754 -1.237
H -1.034 2.511 4.926
C 0.780 -2.789 -2.256
H -1.206 -2.416 -3.088
O 1.001 0.993 -2.767
H -2.044 -0.253 3.302
H 0.947 -3.603 -0.248
H 0.067 -1.022 -0.311
H 0.293 3.174 3.010
H 0.987 2.489 -1.419
H 1.409 2.136 1.110
C -0.635 1.227 2.565
H -3.521 2.297 3.197
C -2.716 1.803 3.735

Rotational constants (GHz): 0.534, 0.125, 0.123

CC(C)[C@]1(Br)C[C@](Cl)([N+](=O)[O-])Cc2nonc21, C9H11BrClN3O3

28
CC(C)[C@]1(Br)C[C@](Cl)([N+](=O)[O-])Cc2nonc21
H -0.470 2.697 1.597
H -1.868 2.815 0.533
O -0.445 -3.446 0.903
Cl 2.725 0.565 -2.457
C 0.111 -1.404 0.695
H -1.857 0.812 2.660
H -3.064 0.915 1.380
H 2.369 0.197 0.321
H -1.420 0.530 -0.333
H -2.275 -0.624 1.727
H 1.444 1.597 -0.191
H 1.231 -2.045 -2.446
C -0.887 2.357 0.649
C 0.280 0.077 0.846
C -2.123 0.450 1.668
O -0.681 -0.533 -2.549
C -1.054 0.840 0.651
C 1.418 0.516 -0.106
C 1.492 -1.618 -1.482
Br 0.978 0.438 2.656
N 0.286 -3.401 -0.256
C 0.633 -2.156 -0.392
O -0.045 1.535 -2.380
N -0.546 -2.214 1.478
N 0.109 0.340 -2.226
C 1.388 -0.102 -1.508
H 2.535 -1.857 -1.272
H -0.265 2.720 -0.165

Rotational constants (GHz): 0.448, 0.305, 0.258